# Calculated isomers (isolated molecules, 298.15 K)

## C10H18N2S2 (±0.2 kcal/mol)

isomer	enthalpy above the lowest of these (kcal/mol)
C1CS[C@H]2CCS[C@H]3NCN[C@H]3[C@@H]2C1	0.0
C1CS[C@H]2CCS[C@H]3NCN[C@@H]3[C@H]2C1	0.6
C1CS[C@H]2CCS[C@@H]3NCN[C@H]3[C@H]2C1	2.7
C1CS[C@H]2CCS[C@H]3NCN[C@H]3[C@H]2C1	3.6

## C5H9BO3S (±0.5 kcal/mol)

isomer	enthalpy above the lowest of these (kcal/mol)
C=C(/C=C\B(O)O)[S@](C)=O	0.0
C[S@](=O)C1=C[C@H](B(O)O)C1	14.3

## C13H14F3N3O2 (±0.9 kcal/mol)

isomer	enthalpy above the lowest of these (kcal/mol)
COCN(CC(F)(F)F)c1cccc(Cc2nnco2)c1	0.0
CNc1nonc1Cc1ccccc1CCOC(F)(F)F	15.0

## C15H16ClN3O2 (±0.3 kcal/mol)

isomer	enthalpy above the lowest of these (kcal/mol)
Clc1noc(/N=C/[C@H]2CCC[C@@H](Oc3ccccc3)C2)n1	0.0
Clc1noc(/N=C/[C@H]2CCC[C@H](Oc3ccccc3)C2)n1	0.3
Clc1noc(/N=C\[C@H]2CCC[C@H](Oc3ccccc3)C2)n1	1.7
Clc1noc(/N=C\[C@H]2CCC[C@@H](Oc3ccccc3)C2)n1	3.3

## C4H8ClNO (±0.17 kcal/mol)

isomer	enthalpy above the lowest of these (kcal/mol)
NC/C(O)=C/CCl	0.0
NC/C(O)=C\CCl	1.7

## C6H8F3NO (±0.2 kcal/mol)

isomer	enthalpy above the lowest of these (kcal/mol)
FC(F)(F)O[C@H]1C[C@@H]2C[C@@H]2N1	0.0
FC(F)(F)O[C@H]1C[C@H]2C[C@H]2N1	0.7

## C6H7NOS (±0.19 kcal/mol)

isomer	enthalpy above the lowest of these (kcal/mol)
OC/N=C/c1cccs1	0.0
OC/N=C\c1cccs1	3.2

## C4H8N2Si (±0.3 kcal/mol)

isomer	enthalpy above the lowest of these (kcal/mol)
[SiH3]N1C=CNC=C1	0.0
N#CC[N@]1C[C@H]1[SiH3]	21.2